Bond strengths, calculated (isolated molecules, 298.15 K, some bonds left out, ±2 kJ/mol):

CC(=O)NCC(=O)Oc1ccccc1:

| bond | radicals formed | bond dissociation enthalpy (kJ/mol) |
| --- | --- | --- |
| C-O | CC(=O)NC[C]=O + [O]c1ccccc1 | 325.1 |
| C-H | CC(=O)N[CH]C(=O)Oc1ccccc1 + [H] | 350.9 |
| C-C | [CH3] + O=[C]NCC(=O)Oc1ccccc1 | 373.5 |
| C-N | CC([NH])=O + [CH2]C(=O)Oc1ccccc1 | 385.0 |
| C-N | C[C]=O + [NH]CC(=O)Oc1ccccc1 | 405.1 |
| C-H | [CH2]C(=O)NCC(=O)Oc1ccccc1 + [H] | 412.2 |
| C-O | CC(=O)NCC([O])=O + [c]1ccccc1 | 428.3 |
| N-H | CC(=O)[N]CC(=O)Oc1ccccc1 + [H] | 454.3 |
| C-H | CC(=O)NCC(=O)Oc1c[c]ccc1 + [H] | 473.2 |
| C-H | CC(=O)NCC(=O)Oc1cc[c]cc1 + [H] | 474.8 |
| C-H | CC(=O)NCC(=O)Oc1[c]cccc1 + [H] | 476.5 |

COC(C)(C)Sc1nc(Cl)no1:

| bond | radicals formed | bond dissociation enthalpy (kJ/mol) |
| --- | --- | --- |
| C-S | CO[C](C)C + [S]c1nc(Cl)no1 | 295.8 |
| C-O | C[O] + C[C](C)Sc1nc(Cl)no1 | 346.2 |
| C-O | [CH3] + CC(C)([O])Sc1nc(Cl)no1 | 347.7 |
| C-C | CO[C](C)Sc1nc(Cl)no1 + [CH3] | 349.8 |
| C-S | COC(C)(C)[S] + Clc1n[c]on1 | 399.1 |
| C-H | [CH2]OC(C)(C)Sc1nc(Cl)no1 + [H] | 407.5 |
| C-Cl | COC(C)(C)Sc1n[c]no1 + [Cl] | 413.8 |
| C-H | [CH2]C(C)(OC)Sc1nc(Cl)no1 + [H] | 425.3 |